# Molecules in contact, calculated (isolated molecules, best geometry found, against the relaxed molecules far apart, machine-learned potential, ±0.1 kcal/mol)

pair: interaction energy (kcal/mol); closest contact
OC/C=C/S with water, O: -6.6; O···H 1.93 Å